Enthalpies of isomers (computed, gas phase, 298.15 K, ±0.01 eV)

**C15H18O**

| isomer | relative enthalpy (eV) |
| --- | --- |
| C=CC/C=C/O[C@@H](C=C)c1ccc(C)cc1 | 0.000 |
| C=CC/C=C\O[C@@H](C=C)c1ccc(C)cc1 | 0.045 |

**C9H13O2P**

| isomer | relative enthalpy (eV) |
| --- | --- |
| CC#CC(=O)/C=C/[C@@H](O)P(C)C | 0.000 |
| CC#CC(=O)/C=C\[C@@H](O)P(C)C | 0.038 |

**C5H6BrNO3**

| isomer | relative enthalpy (eV) |
| --- | --- |
| O=C(C[C@@H]1CO1)O/N=C\Br | 0.000 |
| O=C(C[C@@H]1CO1)O/N=C/Br | 0.109 |